Calculated proton affinities (gas phase, 298.15 K, ±3 kJ/mol)

N#CC(NC(=O)c1ccccc1)C1CC1:

ion formed: atom | proton affinity (kJ/mol)
N#CC(NC(=[OH+])c1ccccc1)C1CC1: O | 884.5

N#CC(NC(=O)c1ccccc1)[N+](=O)[O-]:

N#CC(NC(=[OH+])c1ccccc1)[N+](=O)[O-]: O | 821.1

N#CC(NC(=O)c1ccccc1)c1ccccc1:

N#CC(NC(=[OH+])c1ccccc1)c1ccccc1: O | 884.2